Bonds broken and formed (computed, isolated molecules, 298.15 K, bond dissociation enthalpies in kJ/mol, ±2 kJ/mol)

C=CC=CC(=O)C(=O)O + C (methane) → CC(=O)O (acetic acid) + C=CC=CC=O; broken C-C in C=CC=CC(=O)C(=O)O 340.4, C-H in C (methane) 438.0; formed C-C in CC(=O)O (acetic acid) 392.3, C-H in C=CC=CC=O 378.2; ΔH 778.4 - 770.5 = 7.9 kJ/mol

N#CCC(=O)OCBr + C (methane) → COCBr + N#CCC=O; broken O-C in N#CCC(=O)OCBr 403.0, C-H in C (methane) 438.0; formed O-C in COCBr 353.0, C-H in N#CCC=O 379.7; ΔH 841.0 - 732.7 = 108.3 kJ/mol

Nc1cccnc1 (3-aminopyridine) + CCl (chloromethane) → CNc1cccnc1 + Cl (hydrogen chloride); broken N-H in Nc1cccnc1 (3-aminopyridine) 381.4, C-Cl in CCl (chloromethane) 349.7; formed N-C in CNc1cccnc1 303.1, H-Cl in Cl (hydrogen chloride) 431.1; ΔH 731.1 - 734.2 = -3.1 kJ/mol

CN=CC(F)(F)F + [H][H] (hydrogen) → N=CC(F)(F)F + C (methane); broken N-C in CN=CC(F)(F)F 325.1, H-H in [H][H] (hydrogen) 435.4; formed N-H in N=CC(F)(F)F 389.3, C-H in C (methane) 438.0; ΔH 760.5 - 827.3 = -66.8 kJ/mol

C#CC1CCCC(C)O1 + ClCl (chlorine) → CC1CCCC(Cl)O1 + C#CCl (chloroacetylene); broken C-C in C#CC1CCCC(C)O1 502.6, Cl-Cl in ClCl (chlorine) 242.0; formed C-Cl in CC1CCCC(Cl)O1 357.1, C-Cl in C#CCl (chloroacetylene) 458.6; ΔH 744.6 - 815.7 = -71.1 kJ/mol

ON=CC1CCSC1 + Br (hydrogen bromide) → ON=CBr + C1CCSC1; broken C-C in ON=CC1CCSC1 398.0, Br-H in Br (hydrogen bromide) 364.7; formed C-Br in ON=CBr 314.8, C-H in C1CCSC1 411.6; ΔH 762.7 - 726.4 = 36.3 kJ/mol

NCN=CF + C (methane) → CN=CF + CN (methylamine); broken N-C in NCN=CF 334.3, C-H in C (methane) 438.0; formed N-C in CN=CF 348.2, C-H in CN (methylamine) 387.8; ΔH 772.3 - 736.0 = 36.3 kJ/mol